Computed bond dissociation enthalpies of O=[N+]([O-])c1csc(Br)n1 (isolated molecules, 298.15 K, machine-learned potential, ±0.5 kcal/mol)

bond	radicals formed	bond dissociation enthalpy (kcal/mol)
C-N	O=[N+][O-] + Brc1n[c]cs1	70.1
C-Br	O=[N+]([O-])c1cs[c]n1 + bromine atom, [Br]	78.7
C-H	O=[N+]([O-])c1[c]sc(Br)n1 + hydrogen atom, [H]	120.8